# Geometry and vibrations, calculated (gas phase, Å, at the energy minimum)

## O=C(C[C@@]1(Br)CS[C@@]2(NO)CNCC[C@H]12)c1ccccc1, C15H19BrN2O2S

Frequencies (harmonic, cm-1): 20, 31, 40, 68, 92, 114, 126, 147, 153, 158, 178, 190, 212, 258, 294, 307, 312, 324, 330, 370, 407, 421, 442, 452, 460, 502, 529, 544, 555, 566, 604, 624, 664, 684, 701, 720, 756, 768, 791, 829, 847, 864, 870, 893, 906, 926, 943, 950, 984, 1000, 1002, 1007, 1015, 1018, 1019, 1033, 1050, 1051, 1097, 1105, 1127, 1140, 1168, 1176, 1183, 1198, 1202, 1216, 1232, 1247, 1264, 1280, 1297, 1316, 1332, 1340, 1352, 1366, 1370, 1387, 1392, 1397, 1410, 1450, 1481, 1483, 1484, 1487, 1496, 1510, 1518, 1530, 1630, 1648, 1747, 2964, 3011, 3015, 3041, 3052, 3069, 3094, 3095, 3109, 3128, 3172, 3185, 3193, 3202, 3210, 3214, 3500, 3529, 3613
Zero-point energy: 205.3 kcal/mol
Entropy at 298.15 K (vibrations below 60 cm^-1 counted as 60): 598.7 J/(mol K)
Rotational constants (GHz): 0.485, 0.131, 0.122

40
C15H19BrN2O2S
O -1.993 -2.011 0.927
C -1.711 -0.886 1.283
C -0.655 -0.067 0.564
C 0.198 -0.817 -0.452
Br 1.262 -2.125 0.582
C -0.627 -1.545 -1.523
S 0.253 -1.465 -3.127
C 1.669 -0.498 -2.469
N 2.833 -1.324 -2.184
O 3.193 -2.057 -3.347
C 2.126 0.626 -3.410
N 3.143 1.453 -2.778
C 2.723 1.992 -1.490
C 2.177 0.957 -0.493
C 1.100 0.160 -1.210
C -2.418 -0.245 2.432
C -2.196 1.081 2.806
C -2.891 1.632 3.877
C -3.807 0.860 4.581
C -4.033 -0.465 4.212
C -3.344 -1.013 3.141
H -1.176 0.742 0.039
H -0.005 0.406 1.300
H -0.828 -2.574 -1.252
H -1.581 -1.033 -1.644
H 2.610 -2.010 -1.472
H 2.395 -2.557 -3.587
H 2.536 0.205 -4.325
H 1.263 1.242 -3.667
H 3.967 0.880 -2.643
H 1.940 2.733 -1.683
H 3.567 2.524 -1.054
H 1.765 1.475 0.376
H 2.972 0.297 -0.146
H 0.376 0.887 -1.606
H -1.487 1.695 2.269
H -2.716 2.660 4.160
H -4.345 1.288 5.415
H -4.745 -1.065 4.760
H -3.506 -2.037 2.836

## O=C(C[C@@]1(Br)CS[C@]2(NO)CNCC[C@H]12)c1ccccc1, C15H19BrN2O2S

Frequencies (harmonic, cm-1): 15, 30, 47, 75, 105, 108, 122, 131, 151, 156, 172, 178, 253, 271, 274, 288, 300, 324, 335, 380, 385, 407, 413, 419, 447, 472, 495, 534, 565, 580, 600, 624, 633, 680, 696, 702, 759, 776, 804, 820, 831, 851, 864, 888, 917, 929, 942, 950, 990, 996, 999, 1012, 1017, 1018, 1034, 1049, 1051, 1069, 1075, 1105, 1108, 1124, 1165, 1175, 1182, 1190, 1199, 1212, 1236, 1246, 1259, 1273, 1288, 1312, 1332, 1341, 1351, 1357, 1368, 1373, 1394, 1403, 1403, 1438, 1478, 1480, 1483, 1489, 1498, 1502, 1505, 1529, 1630, 1648, 1743, 3011, 3028, 3046, 3046, 3082, 3091, 3093, 3098, 3108, 3121, 3140, 3184, 3194, 3202, 3210, 3214, 3448, 3504, 3830
Zero-point energy: 205.1 kcal/mol
Entropy at 298.15 K (vibrations below 60 cm^-1 counted as 60): 601.2 J/(mol K)
Rotational constants (GHz): 0.347, 0.167, 0.136

40
C15H19BrN2O2S
O 1.042 0.337 1.821
C 1.248 0.933 0.783
C 0.142 1.306 -0.178
C -1.289 0.955 0.221
Br -1.773 2.218 1.659
C -2.209 1.223 -0.970
S -2.148 -0.296 -1.978
C -1.429 -1.336 -0.652
N 0.009 -1.519 -0.916
O 0.150 -2.343 -2.084
C -2.139 -2.704 -0.602
N -3.463 -2.710 -0.025
C -3.436 -2.104 1.297
C -2.950 -0.663 1.278
C -1.564 -0.507 0.640
C 2.639 1.329 0.402
C 2.941 1.932 -0.820
C 4.253 2.278 -1.125
C 5.269 2.027 -0.210
C 4.973 1.427 1.012
C 3.666 1.078 1.315
H 0.189 2.384 -0.348
H 0.359 0.816 -1.128
H -1.858 2.066 -1.561
H -3.229 1.416 -0.653
H 0.373 -2.114 -0.176
H 0.525 -1.733 -2.724
H -1.511 -3.367 0.004
H -2.168 -3.123 -1.605
H -4.094 -2.193 -0.627
H -4.434 -2.152 1.731
H -2.783 -2.717 1.925
H -3.686 -0.068 0.733
H -2.912 -0.263 2.291
H -0.806 -0.833 1.352
H 2.162 2.132 -1.540
H 4.480 2.742 -2.073
H 6.288 2.299 -0.447
H 5.762 1.233 1.724
H 3.414 0.612 2.257